Geometry and vibrations, computed (gas phase, Å, at the energy minimum):

c1cnc2c(CO[C@@H]3CNC[C@@H]4CCCC[C@@H]43)cccc2c1, C19H24N2O

Vibrational wavenumbers, cm⁻¹: 15, 23, 51, 84, 120, 149, 161, 170, 175, 187, 224, 227, 245, 300, 325, 342, 371, 399, 414, 445, 455, 472, 482, 492, 526, 541, 547, 581, 603, 622, 641, 648, 757, 766, 782, 796, 804, 824, 836, 838, 859, 868, 886, 905, 926, 929, 968, 969, 981, 990, 999, 1000, 1016, 1025, 1042, 1044, 1047, 1062, 1078, 1090, 1104, 1115, 1146, 1150, 1158, 1159, 1181, 1187, 1192, 1201, 1229, 1238, 1262, 1265, 1275, 1276, 1290, 1313, 1325, 1333, 1334, 1344, 1348, 1369, 1372, 1380, 1385, 1389, 1392, 1405, 1410, 1416, 1424, 1442, 1461, 1486, 1488, 1492, 1496, 1500, 1502, 1505, 1507, 1515, 1542, 1628, 1640, 1663, 2945, 2988, 2996, 3003, 3015, 3019, 3028, 3036, 3039, 3041, 3050, 3061, 3074, 3078, 3083, 3089, 3103, 3162, 3177, 3179, 3196, 3208, 3217, 3503
Zero-point energy: 10.951 eV
Entropy at 298.15 K (vibrations below 60 cm^-1 counted as 60): 565.8 J/(mol K)
Rotational constants (GHz): 0.598, 0.133, 0.121

46
c1cnc2c(CO[C@@H]3CNC[C@@H]4CCCC[C@@H]43)cccc2c1
C -1.28 -5.85 -0.22
C -2.18 2.53 0.83
C 1.10 1.10 -0.71
C 0.41 -4.70 1.04
C 2.09 -3.47 2.25
N 2.14 3.35 -1.03
H -1.00 1.04 -1.12
H -3.19 4.29 0.08
H 2.86 -3.43 3.01
C 1.79 -2.32 1.49
H 0.66 4.29 0.06
O 1.26 -0.04 0.12
H 1.64 -5.53 2.61
C -0.31 3.04 -1.42
C -0.79 1.91 0.81
C 0.82 -2.34 0.52
C -0.33 -5.88 0.76
H -1.66 4.67 -1.85
C -0.30 1.72 -0.63
H 0.65 -1.35 -1.36
H 2.07 2.32 0.78
C 0.82 3.96 -0.97
C -2.19 3.87 0.09
H -0.10 2.55 1.36
H -1.87 -6.73 -0.46
C 0.11 -3.55 0.28
C -1.50 -4.65 -0.92
H 2.38 3.17 -1.99
C 0.48 -1.13 -0.30
H -2.52 2.66 1.86
H 3.16 1.63 -0.41
H -2.88 1.85 0.34
H -1.55 4.58 0.63
C -1.69 3.70 -1.34
H -2.41 3.08 -1.89
H -0.59 -0.93 -0.19
H -0.13 -6.78 1.33
H 0.83 4.86 -1.58
H -0.11 2.80 -2.47
N -0.85 -3.53 -0.69
H -0.79 0.95 1.32
H 1.29 0.82 -1.75
H 2.33 -1.40 1.67
H -2.26 -4.61 -1.70
C 1.41 -4.64 2.04
C 2.18 2.09 -0.28

c1cnc2c(CO[C@@H]3CNC[C@@H]4CCCC[C@H]43)cccc2c1, C19H24N2O

Vibrational wavenumbers, cm⁻¹: 16, 24, 40, 70, 85, 130, 139, 161, 173, 220, 227, 277, 283, 306, 319, 351, 385, 398, 421, 428, 442, 463, 473, 491, 501, 524, 533, 548, 579, 592, 626, 670, 730, 769, 781, 801, 810, 824, 844, 856, 862, 875, 894, 899, 928, 947, 952, 969, 982, 988, 996, 999, 1017, 1039, 1045, 1054, 1068, 1073, 1090, 1094, 1098, 1123, 1127, 1146, 1150, 1165, 1180, 1186, 1189, 1206, 1228, 1237, 1257, 1269, 1274, 1284, 1286, 1310, 1317, 1323, 1327, 1350, 1354, 1369, 1371, 1380, 1384, 1390, 1396, 1399, 1404, 1407, 1425, 1439, 1463, 1480, 1487, 1492, 1494, 1494, 1496, 1506, 1507, 1510, 1542, 1628, 1641, 1665, 2949, 2967, 2986, 2997, 3005, 3007, 3015, 3017, 3021, 3039, 3059, 3071, 3073, 3073, 3076, 3091, 3104, 3161, 3174, 3179, 3180, 3202, 3207, 3507
Zero-point energy: 10.935 eV
Entropy at 298.15 K (vibrations below 60 cm^-1 counted as 60): 569.9 J/(mol K)
Rotational constants (GHz): 0.576, 0.145, 0.123

46
c1cnc2c(CO[C@@H]3CNC[C@@H]4CCCC[C@H]43)cccc2c1
C 4.76 0.44 -2.66
H -4.20 1.25 3.92
C 5.17 -0.67 -1.97
C 1.82 -1.97 -0.95
C 3.55 -3.45 -0.11
C -1.05 0.17 -0.32
C 4.53 -2.67 -0.65
C -1.65 0.61 1.00
H -1.87 0.45 3.77
N -1.79 2.30 -1.40
H -0.26 1.07 -2.13
H -3.60 0.98 0.22
H -1.79 -0.44 -0.85
H -0.87 1.18 1.53
H 1.42 -3.71 0.18
H -4.27 2.69 1.88
H 5.48 1.11 -3.12
C -0.68 1.38 -1.18
H -1.21 -1.21 2.06
H 5.58 -2.93 -0.54
O 0.11 -0.61 -0.05
C 4.19 -1.50 -1.38
H 6.22 -0.91 -1.86
H -2.97 -0.92 3.81
C 3.38 0.71 -2.77
C -2.65 -0.07 3.20
H -1.68 3.33 0.39
H -2.66 2.65 2.59
H 3.04 1.58 -3.32
C 0.38 -1.56 -1.07
H -2.82 -1.15 1.35
N 2.44 -0.05 -2.24
C -3.82 0.88 2.97
H -2.49 1.85 -1.99
H -4.64 0.33 2.50
C -2.41 2.71 -0.15
C -3.41 2.04 2.07
C 2.19 -3.09 -0.26
H 0.11 1.93 -0.65
C -2.07 -0.56 1.88
H 0.20 -1.13 -2.05
C -2.83 1.55 0.75
C 2.83 -1.15 -1.54
H 3.80 -4.34 0.45
H -3.27 3.35 -0.38
H -0.26 -2.44 -0.93

c1cnc2c(CO[C@@H]3CNC[C@H]4CCCC[C@H]43)cccc2c1, C19H24N2O

Vibrational wavenumbers, cm⁻¹: 23, 36, 42, 80, 93, 116, 148, 174, 191, 210, 218, 249, 274, 289, 317, 350, 375, 419, 428, 434, 445, 471, 504, 509, 527, 531, 556, 565, 579, 615, 660, 722, 732, 765, 771, 778, 808, 822, 840, 842, 862, 882, 883, 895, 919, 930, 936, 968, 977, 986, 992, 999, 1004, 1008, 1036, 1045, 1053, 1080, 1088, 1096, 1102, 1105, 1117, 1142, 1150, 1153, 1164, 1181, 1184, 1210, 1229, 1238, 1260, 1276, 1278, 1282, 1297, 1314, 1326, 1328, 1344, 1349, 1355, 1363, 1370, 1376, 1382, 1388, 1390, 1396, 1400, 1409, 1425, 1432, 1461, 1477, 1488, 1492, 1495, 1498, 1502, 1507, 1512, 1518, 1541, 1623, 1640, 1660, 2974, 3005, 3012, 3027, 3029, 3034, 3038, 3042, 3047, 3061, 3069, 3072, 3074, 3078, 3090, 3100, 3107, 3159, 3175, 3180, 3182, 3202, 3209, 3509
Zero-point energy: 10.957 eV
Entropy at 298.15 K (vibrations below 60 cm^-1 counted as 60): 563.8 J/(mol K)
Rotational constants (GHz): 0.437, 0.258, 0.219

46
c1cnc2c(CO[C@@H]3CNC[C@H]4CCCC[C@H]43)cccc2c1
H -3.78 3.33 1.11
C -2.20 -0.98 -0.67
C 1.34 2.95 -1.59
C 1.23 -2.30 -1.60
C -0.76 -2.36 0.92
N -0.83 1.87 1.81
H -0.68 -2.54 2.00
C -2.07 3.43 -0.18
H 2.72 1.45 2.01
C -0.72 3.02 -0.34
C 1.88 0.91 1.57
H -1.27 -2.43 -1.93
C 1.62 -1.43 1.12
H 3.42 -2.57 0.90
C 0.04 3.37 -1.48
H 2.94 1.82 -0.69
H 1.94 -3.50 0.65
H 1.50 -1.64 2.19
C 1.21 1.80 0.55
C 0.23 -1.28 0.49
H 3.04 -1.49 -1.15
H -2.80 -2.79 0.36
H -2.64 -1.39 1.41
C 0.30 -1.23 -1.05
H -0.42 3.97 -2.26
C -0.13 2.24 0.69
H -3.18 -1.01 -1.14
H -2.54 4.02 -0.94
H 1.18 0.66 2.37
C -2.19 -1.91 0.56
H 1.92 3.21 -2.47
H -2.60 1.95 2.81
N 2.55 -2.36 -0.98
H -0.17 -0.34 0.86
H 0.70 -0.25 -1.33
C 1.92 2.16 -0.58
C -2.07 2.26 1.91
H -0.52 -3.30 0.43
C -1.11 -1.39 -1.65
C -2.75 3.05 0.95
H -2.04 0.05 -0.35
H 1.36 -2.16 -2.68
H -1.19 -0.81 -2.57
H 0.77 -3.28 -1.47
C 2.42 -2.54 0.46
O 2.42 -0.26 0.98